Bonds broken and formed, calculated (isolated molecules, 298.15 K, bond dissociation enthalpies in kJ/mol, ±1.9 kJ/mol)

COc1cnno1 + N (ammonia) → CN (methylamine) + Oc1cnno1
Broken: C-O in COc1cnno1 249.2, N-H in N (ammonia) 448.6
Formed: C-N in CN (methylamine) 352.4, O-H in Oc1cnno1 342.2
ΔH = 697.8 - 694.6 = 3.2 kJ/mol